Bonds broken and formed, computed (isolated molecules, 298.15 K, bond dissociation enthalpies in kJ/mol, from a machine-learned potential, ±2 kJ/mol):

C=CC1CC(=O)N(C=O)C1 + methane, C → C=CC1CC(=O)N(C)C1 + formaldehyde, C=O
Broken: N-C in C=CC1CC(=O)N(C=O)C1 419.3, C-H in methane, C 438.0
Formed: N-C in C=CC1CC(=O)N(C)C1 392.6, C-H in formaldehyde, C=O 368.5
ΔH = 857.3 - 761.1 = 96.2 kJ/mol

C=CC1CC(=O)N(CC)C1 + hydrogen chloride, Cl → CCN1CC(Cl)CC1=O + ethylene, C=C
Broken: C-C in C=CC1CC(=O)N(CC)C1 413.3, Cl-H in hydrogen chloride, Cl 431.1
Formed: C-Cl in CCN1CC(Cl)CC1=O 344.0, C-H in ethylene, C=C 462.1
ΔH = 844.4 - 806.1 = 38.3 kJ/mol